Interaction energies of CC(=O)CCO and uracil, O=c1cc[nH]c(=O)[nH]1, H···O (computed, isolated molecules, molecules kept rigid in the shapes that they have in contact, zero with the same shapes far apart, machine-learned potential, ±0.1 kcal/mol)

{"distance_angstrom": 1.44, "energy_kcal_per_mol": -8.1}
{"distance_angstrom": 1.64, "energy_kcal_per_mol": -16.3}
{"distance_angstrom": 1.84, "energy_kcal_per_mol": -18.2}
{"distance_angstrom": 2.04, "energy_kcal_per_mol": -17.1}
{"distance_angstrom": 2.24, "energy_kcal_per_mol": -15.0}
{"distance_angstrom": 2.54, "energy_kcal_per_mol": -11.6}
{"distance_angstrom": 2.84, "energy_kcal_per_mol": -8.7}
{"distance_angstrom": 3.34, "energy_kcal_per_mol": -5.4}
{"distance_angstrom": 3.84, "energy_kcal_per_mol": -3.5}
{"distance_angstrom": 4.84, "energy_kcal_per_mol": -1.7}
{"distance_angstrom": 5.84, "energy_kcal_per_mol": -0.9}
{"distance_angstrom": 7.84, "energy_kcal_per_mol": -0.4}